Calculated positions (Å) and forces (eV/Å, ±0.009), distorted molecules. Atoms in the order of the SMILES, hydrogens last

COC(C[SiH3])(OC)OC

Energy above the relaxed shape: 1.25 eV

atom x y z Fx Fy Fz
C1 0.59 1.04 2.13 -0.91 0.82 2.84
O2 -0.45 0.42 1.41 0.38 0.04 -0.97
C3 -0.01 -0.11 0.18 -0.11 0.65 -0.92
C4 0.75 0.90 -0.73 -3.85 2.49 0.84
Si5 0.88 0.40 -2.46 -0.93 -2.69 -1.30
O6 0.96 -1.15 0.37 -1.40 2.71 -1.47
C7 0.40 -2.17 1.05 0.66 -2.77 4.53
O8 -1.20 -0.63 -0.44 2.10 -0.45 0.48
C9 -2.27 0.28 -0.64 0.84 0.69 2.83
H10 1.41 0.34 2.24 0.29 0.33 -0.07
H11 0.90 2.05 1.76 -0.29 -1.08 0.04
H12 0.12 1.20 3.20 1.05 -0.20 -2.06
H13 0.11 1.97 -0.75 1.45 -2.65 0.20
H14 1.67 1.18 -0.30 1.33 0.14 0.56
H15 1.65 1.33 -3.19 0.83 1.12 -0.67
H16 -0.46 0.25 -3.21 0.79 0.27 0.70
H17 1.57 -0.95 -2.57 -0.32 0.72 0.06
H18 1.22 -2.90 1.28 -0.42 0.41 -0.33
H19 -0.37 -2.72 0.59 -1.04 -0.40 -1.22
H20 -0.01 -1.91 2.09 0.53 0.14 -1.39
H21 -1.97 1.07 -1.27 0.24 0.92 -1.23
H22 -2.54 0.76 0.34 -0.09 -0.67 -0.91
H23 -3.04 -0.31 -1.04 -1.13 -0.53 -0.54

O=C(CCl)[C@H](O)c1cccs1

Energy above the relaxed shape: 2.97 eV

atom x y z Fx Fy Fz
O1 2.01 1.35 1.50 2.49 4.10 2.60
C2 1.41 0.43 1.13 -1.01 -2.42 -0.22
C3 0.72 -0.47 2.05 3.05 -2.84 1.00
Cl4 1.42 -2.24 1.54 -0.85 1.56 0.61
C5 1.31 0.23 -0.27 1.06 -0.57 -7.05
O6 1.93 1.41 -1.01 -0.95 -2.20 0.75
C7 -0.10 0.17 -0.76 -2.87 -0.76 0.08
C8 -0.96 -1.00 -1.04 15.32 -0.93 2.99
C9 -2.11 -0.73 -1.27 -15.84 2.43 -2.92
C10 -2.52 0.62 -1.15 0.78 -0.27 0.14
S11 -1.14 1.58 -0.74 -0.01 -1.24 -0.30
H12 -0.29 -0.54 1.88 -2.10 -0.17 0.05
H13 1.13 -0.38 3.07 -0.78 0.14 -0.56
H14 1.83 -0.73 -0.81 -0.92 2.11 1.99
H15 2.15 2.02 -0.31 0.35 0.41 0.49
H16 -0.36 -1.92 -1.00 -0.84 -0.13 -0.25
H17 -3.02 -1.41 -1.55 2.25 0.85 0.55
H18 -3.54 1.01 -1.31 0.86 -0.08 0.06

CO[C@](O)(CN(C)C)C(C)(C)C

Energy above the relaxed shape: 0.96 eV

atom x y z Fx Fy Fz
C1 1.66 -0.20 2.08 -0.02 0.02 0.01
O2 1.39 -0.23 0.69 -0.02 0.00 0.00
C3 0.11 0.26 0.27 0.09 0.06 0.21
O4 -0.78 0.37 1.33 0.01 0.02 -0.02
C5 -0.43 -0.81 -0.70 0.00 0.02 -0.04
N6 -1.01 -1.92 0.05 0.03 0.01 0.02
C7 -0.04 -2.97 0.32 -0.02 0.01 -0.03
C8 -2.17 -2.48 -0.64 0.00 0.04 0.01
C9 0.29 1.65 -0.39 -1.64 -0.22 -0.96
C10 1.18 1.52 -1.63 0.13 0.17 0.15
C11 0.76 2.66 0.55 6.88 -2.52 1.38
C12 -1.06 2.24 -0.79 -0.60 -0.45 -0.67
H13 2.70 -0.49 2.18 0.00 0.01 0.00
H14 1.04 -0.92 2.63 0.00 -0.01 -0.01
H15 1.51 0.78 2.52 0.01 0.00 -0.02
H16 -1.19 -0.51 1.39 0.00 -0.01 0.00
H17 -1.22 -0.36 -1.31 -0.01 0.01 -0.01
H18 0.37 -1.14 -1.37 -0.01 0.00 0.00
H19 -0.48 -3.72 0.96 0.00 -0.01 0.01
H20 0.83 -2.55 0.81 0.01 0.00 0.01
H21 0.29 -3.46 -0.61 0.00 0.00 0.00
H22 -2.60 -3.27 -0.03 0.00 -0.01 0.01
H23 -2.92 -1.71 -0.79 0.00 0.00 0.00
H24 -1.90 -2.91 -1.61 0.00 -0.01 -0.03
H25 2.13 1.03 -1.38 -0.01 0.03 0.02
H26 0.70 0.95 -2.42 -0.04 0.01 0.06
H27 1.40 2.51 -2.02 0.00 -0.02 0.00
H28 1.97 2.26 0.85 -2.88 1.08 -0.63
H29 1.04 3.59 0.16 -0.37 1.54 -0.76
H30 0.38 2.68 1.52 -1.45 0.25 1.34
H31 -0.90 3.24 -1.21 0.01 -0.03 0.00
H32 -1.56 1.65 -1.55 -0.15 0.03 -0.07
H33 -1.71 2.33 0.07 0.02 -0.01 0.01